Calculated conformers (isolated molecules, atoms numbered as in the SMILES, hydrogens last, ±0.4 kJ/mol)

C#CC[C@H](C=C)OC/C=C/CCl:

conformer: shape | relative energy (kJ/mol)
- 1: C2-C3-C4-C5 -174°; C3-C4-C5-C6 122°; C3-C4-O7-C8 -163°; C4-O7-C8-C9 71°; O7-C8-C9-C10 -125° | 0.0
- 2: C2-C3-C4-C5 -60°; C3-C4-C5-C6 -109°; C3-C4-O7-C8 -156°; C4-O7-C8-C9 76°; O7-C8-C9-C10 -120° | 0.2
- 3: C2-C3-C4-C5 -60°; C3-C4-C5-C6 -110°; C3-C4-O7-C8 -157°; C4-O7-C8-C9 76°; O7-C8-C9-C10 -121° | 0.8
- 4: C2-C3-C4-C5 -61°; C3-C4-C5-C6 -109°; C3-C4-O7-C8 -157°; C4-O7-C8-C9 -177°; O7-C8-C9-C10 127° | 1.8
- 5: C2-C3-C4-C5 58°; C3-C4-C5-C6 119°; C3-C4-O7-C8 -167°; C4-O7-C8-C9 -176°; O7-C8-C9-C10 6° | 2.1

C#CC[C@H](C=C)OC/C=C\CCl:

- 1: C2-C3-C4-C5 -175°; C3-C4-C5-C6 122°; C3-C4-O7-C8 -161°; C4-O7-C8-C9 179°; O7-C8-C9-C10 -60° | 0.0
- 2: C2-C3-C4-C5 -172°; C3-C4-C5-C6 -123°; C3-C4-O7-C8 -101°; C4-O7-C8-C9 -69°; O7-C8-C9-C10 112° | 1.3
- 3: C2-C3-C4-C5 -65°; C3-C4-C5-C6 117°; C3-C4-O7-C8 -170°; C4-O7-C8-C9 180°; O7-C8-C9-C10 135° | 1.9
- 4: C2-C3-C4-C5 -176°; C3-C4-C5-C6 114°; C3-C4-O7-C8 -110°; C4-O7-C8-C9 -70°; O7-C8-C9-C10 114° | 2.2
- 5: C2-C3-C4-C5 -65°; C3-C4-C5-C6 117°; C3-C4-O7-C8 -167°; C4-O7-C8-C9 -172°; O7-C8-C9-C10 9° | 3.8